Reaction enthalpies from bond strengths (computed, isolated molecules, 298.15 K, bond dissociation enthalpies in kJ/mol, ±3 kJ/mol)

NC(=O)c1ccc(-c2ccccc2)o1 + S (hydrogen sulfide) → NC(=O)c1ccc(S)o1 + c1ccccc1 (benzene)
Broken: C-C in NC(=O)c1ccc(-c2ccccc2)o1 534, S-H in S (hydrogen sulfide) 380
Formed: C-S in NC(=O)c1ccc(S)o1 390, C-H in c1ccccc1 (benzene) 471
ΔH = 914 - 861 = 53 kJ/mol